# Calculated geometry of CCO[SiH2]C#N, C3H7NOSi (gas phase, Å, at the energy minimum)

13
CCO[SiH2]C#N
H -1.595 1.770 1.883
Si -1.459 0.956 0.676
O 0.104 0.588 0.481
C 2.084 -0.321 -0.497
C -2.427 -0.611 0.920
C 0.579 -0.257 -0.572
H 2.396 -0.725 0.463
H 0.141 -1.250 -0.455
H 2.511 0.673 -0.612
H 0.255 0.148 -1.533
H 2.470 -0.961 -1.289
N -3.011 -1.604 1.046
H -2.048 1.594 -0.511

Rotational constants (GHz): 5.515, 1.532, 1.265